# Conformers, computed (gas phase, atoms numbered as in the SMILES, hydrogens last, machine-learned potential, ±0.1 kcal/mol)

## NC(=O)[C@H]1CC[C@](C=O)(C[C@H](O)NO)SC1

| conformer | shape | relative energy (kcal/mol) |
| --- | --- | --- |
| 1 | H17-N1-C2-O3 -1°; N1-C2-C4-C5 142°; C6-C7-C8-O9 108°; C6-C7-C10-C11 178°; C7-C10-C11-O12 -66°; C2 on C4 equatorial; C8 on C7 axial; C10 on C7 equatorial | 0.00 |
| 2 | H17-N1-C2-O3 178°; N1-C2-C4-C5 136°; C6-C7-C8-O9 113°; C6-C7-C10-C11 -172°; C7-C10-C11-O12 -51°; C2 on C4 equatorial; C8 on C7 axial; C10 on C7 equatorial; hydrogen bond O14-H···O12 2.19 Å | 1.35 |
| 3 | H17-N1-C2-O3 177°; N1-C2-C4-C5 86°; C6-C7-C8-O9 4°; C6-C7-C10-C11 -41°; C7-C10-C11-O12 -44°; C2 on C4 equatorial; C8 on C7 axial; C10 on C7 equatorial | 1.40 |
| 4 | H17-N1-C2-O3 3°; N1-C2-C4-C5 -1°; C6-C7-C8-O9 1°; C6-C7-C10-C11 -87°; C7-C10-C11-O12 -178°; C2 on C4 equatorial; C8 on C7 axial; C10 on C7 equatorial | 1.51 |
| 5 | H17-N1-C2-O3 -4°; N1-C2-C4-C5 -82°; C6-C7-C8-O9 105°; C6-C7-C10-C11 -173°; C7-C10-C11-O12 -49°; C2 on C4 equatorial; C8 on C7 axial; C10 on C7 equatorial; hydrogen bond O14-H···O12 2.20 Å | 2.04 |

## NC(=O)[C@H]1CC[C@@](C=O)(C[C@H](O)NO)SC1

| conformer | shape | relative energy (kcal/mol) |
| --- | --- | --- |
| 1 | H17-N1-C2-O3 -7°; N1-C2-C4-C5 -112°; C6-C7-C8-O9 -106°; C6-C7-C10-C11 -179°; C7-C10-C11-O12 -168°; C2 on C4 axial; C8 on C7 axial; C10 on C7 equatorial | 0.00 |
| 2 | H17-N1-C2-O3 -7°; N1-C2-C4-C5 22°; C6-C7-C8-O9 -100°; C6-C7-C10-C11 179°; C7-C10-C11-O12 -171°; C2 on C4 axial; C8 on C7 axial; C10 on C7 equatorial | 3.37 |
| 3 | H17-N1-C2-O3 3°; N1-C2-C4-C5 99°; C6-C7-C8-O9 170°; C6-C7-C10-C11 -48°; C7-C10-C11-O12 -46° | 3.87 |
| 4 | H17-N1-C2-O3 5°; N1-C2-C4-C5 95°; C6-C7-C8-O9 8°; C6-C7-C10-C11 -58°; C7-C10-C11-O12 -151° | 4.21 |
| 5 | H17-N1-C2-O3 168°; N1-C2-C4-C5 -178°; C6-C7-C8-O9 3°; C6-C7-C10-C11 -159°; C7-C10-C11-O12 -51°; C2 on C4 axial; C8 on C7 axial; C10 on C7 equatorial | 5.02 |

## C/C=C/C(=O)CN

| conformer | shape | relative energy (kcal/mol) |
| --- | --- | --- |
| 1 | C2-C3-C4-O5 0°; C3-C4-C6-N7 -180°; C4-C6-N7-H15 57° | 0.00 |
| 2 | C2-C3-C4-O5 -180°; C3-C4-C6-N7 180°; C4-C6-N7-H15 56° | 0.06 |
| 3 | C2-C3-C4-O5 0°; C3-C4-C6-N7 171°; C4-C6-N7-H15 21° | 0.62 |
| 4 | C2-C3-C4-O5 179°; C3-C4-C6-N7 -169°; C4-C6-N7-H15 -23° | 0.88 |
| 5 | C2-C3-C4-O5 -1°; C3-C4-C6-N7 -43°; C4-C6-N7-H15 169° | 2.07 |

16
C/C=C/C(=O)CN conformer 1, 0.00 kcal/mol
C -1.50 2.25 1.38
C -0.76 0.97 1.20
C -0.30 0.52 0.03
C 0.44 -0.77 -0.06
O 0.65 -1.48 0.91
C 0.91 -1.17 -1.45
N 1.62 -2.42 -1.54
H -0.97 2.91 2.07
H -2.48 2.06 1.82
H -1.63 2.78 0.44
H -0.57 0.36 2.08
H -0.44 1.08 -0.88
H 1.54 -0.35 -1.82
H 0.03 -1.19 -2.10
H 1.04 -3.16 -1.17
H 2.42 -2.39 -0.93

16
C/C=C/C(=O)CN conformer 2, 0.06 kcal/mol
C 0.11 2.69 -0.95
C -0.09 1.29 -0.48
C 0.88 0.51 0.01
C 0.69 -0.87 0.47
O 1.63 -1.51 0.91
C -0.70 -1.51 0.39
N -0.78 -2.87 0.86
H -0.19 2.80 -1.99
H -0.51 3.38 -0.37
H 1.15 3.00 -0.85
H -1.10 0.90 -0.56
H 1.90 0.89 0.09
H -1.04 -1.46 -0.65
H -1.39 -0.89 0.96
H -0.44 -2.91 1.82
H -0.13 -3.44 0.34

16
C/C=C/C(=O)CN conformer 3, 0.62 kcal/mol
C 1.04 -0.11 -2.86
C 0.96 0.27 -1.43
C 0.04 -0.18 -0.57
C 0.03 0.25 0.85
O 0.84 1.02 1.31
C -1.08 -0.33 1.70
N -0.89 -0.02 3.10
H 0.97 0.77 -3.50
H 2.01 -0.58 -3.08
H 0.25 -0.81 -3.14
H 1.70 0.97 -1.04
H -0.72 -0.88 -0.89
H -1.11 -1.41 1.53
H -2.02 0.07 1.28
H -0.26 0.77 3.18
H -1.76 0.21 3.56

16
C/C=C/C(=O)CN conformer 4, 0.88 kcal/mol
C 1.19 -2.60 -0.09
C 0.48 -1.29 -0.14
C 0.89 -0.19 0.51
C 0.19 1.11 0.48
O 0.63 2.05 1.12
C -1.08 1.25 -0.34
N -1.47 2.65 -0.43
H 1.49 -2.91 -1.09
H 0.53 -3.38 0.30
H 2.07 -2.55 0.54
H -0.42 -1.25 -0.74
H 1.78 -0.21 1.12
H -1.83 0.62 0.15
H -0.91 0.83 -1.33
H -1.05 3.15 0.34
H -2.47 2.75 -0.39

## OB(O)c1[nH]ncc1CN[C@H]1C[C@H]2C[C@H]3CCCO[C@@H]3C[C@@H]2S1

| conformer | shape | relative energy (kcal/mol) |
| --- | --- | --- |
| 1 | H24-O1-B2-O3 -1°; O1-B2-O3-H25 173°; O1-B2-C4-N5 -11°; C7-C8-C9-N10 -135°; C8-C9-N10-C11 180°; C12 on C13 equatorial; C16 on C15 equatorial; O19 on C20 equatorial; S23 on C22 equatorial; C14 on C15 equatorial; C21 on C20 equatorial; hydrogen bond O3-H···N10 1.82 Å | 0.00 |
| 2 | H24-O1-B2-O3 173°; O1-B2-O3-H25 -1°; O1-B2-C4-N5 168°; C7-C8-C9-N10 -136°; C8-C9-N10-C11 -179°; C12 on C13 equatorial; C16 on C15 equatorial; O19 on C20 equatorial; S23 on C22 equatorial; C14 on C15 equatorial; C21 on C20 equatorial; hydrogen bond O1-H···N10 1.81 Å | 0.02 |
| 3 | H24-O1-B2-O3 -1°; O1-B2-O3-H25 179°; O1-B2-C4-N5 2°; C7-C8-C9-N10 102°; C8-C9-N10-C11 159°; C12 on C13 equatorial; C16 on C15 equatorial; O19 on C20 equatorial; S23 on C22 equatorial; C14 on C15 equatorial; C21 on C20 equatorial | 3.99 |
| 4 | H24-O1-B2-O3 -1°; O1-B2-O3-H25 174°; O1-B2-C4-N5 -11°; C7-C8-C9-N10 -137°; C8-C9-N10-C11 -175°; C12 on C13 equatorial; C16 on C15 equatorial; O19 on C20 equatorial; S23 on C22 equatorial; C14 on C15 equatorial; C21 on C20 equatorial; hydrogen bond O3-H···N10 1.83 Å | 4.04 |
| 5 | H24-O1-B2-O3 -2°; O1-B2-O3-H25 -1°; O1-B2-C4-N5 178°; C7-C8-C9-N10 41°; C8-C9-N10-C11 176°; C12 on C13 equatorial; C16 on C15 equatorial; O19 on C20 equatorial; S23 on C22 equatorial; C14 on C15 equatorial; C21 on C20 equatorial | 10.61 |

## OB(O)c1[nH]ncc1CN[C@H]1C[C@@H]2C[C@H]3CCCO[C@@H]3C[C@H]2S1

| conformer | shape | relative energy (kcal/mol) |
| --- | --- | --- |
| 1 | H24-O1-B2-O3 170°; O1-B2-O3-H25 177°; O1-B2-C4-N5 -21°; C7-C8-C9-N10 -126°; C8-C9-N10-C11 179°; hydrogen bond O3-H···N10 1.82 Å | 0.00 |
| 2 | H24-O1-B2-O3 -2°; O1-B2-O3-H25 173°; O1-B2-C4-N5 -8°; C7-C8-C9-N10 -84°; C8-C9-N10-C11 -154° | 0.79 |
| 3 | H24-O1-B2-O3 3°; O1-B2-O3-H25 1°; O1-B2-C4-N5 -174°; C7-C8-C9-N10 107°; C8-C9-N10-C11 -53° | 6.63 |
| 4 | H24-O1-B2-O3 0°; O1-B2-O3-H25 4°; O1-B2-C4-N5 8°; C7-C8-C9-N10 -104°; C8-C9-N10-C11 64° | 9.14 |

## CC(C)C[C@](CC(F)(F)F)(O[C@H](C)/C=N/O)c1cnoc1Cl

| conformer | shape | relative energy (kcal/mol) |
| --- | --- | --- |
| 1 | C1-C2-C4-C5 -170°; C2-C4-C5-C6 167°; C4-C5-C6-C7 171°; C5-C6-C7-F8 46°; C4-C5-O11-C12 56° | 0.00 |
| 2 | C1-C2-C4-C5 -120°; C2-C4-C5-C6 -64°; C4-C5-C6-C7 -170°; C5-C6-C7-F8 -48°; C4-C5-O11-C12 32° | 2.96 |
| 3 | C1-C2-C4-C5 -144°; C2-C4-C5-C6 178°; C4-C5-C6-C7 167°; C5-C6-C7-F8 40°; C4-C5-O11-C12 59° | 3.16 |
| 4 | C1-C2-C4-C5 -61°; C2-C4-C5-C6 -167°; C4-C5-C6-C7 170°; C5-C6-C7-F8 166°; C4-C5-O11-C12 58° | 3.21 |
| 5 | C1-C2-C4-C5 -76°; C2-C4-C5-C6 176°; C4-C5-C6-C7 38°; C5-C6-C7-F8 167°; C4-C5-O11-C12 163° | 3.25 |